Computed isomers of C8H9F3 (isolated molecules, 298.15 K, ±0.9 kJ/mol)

isomer                   ΔH relative to the lowest isomer listed (kJ/mol)
C=C(C)/C=C\C=C/C(F)(F)F  27.7
C=C(C)/C=C/C=C\C(F)(F)F  10.9
C=C(C)/C=C\C=C\C(F)(F)F  17.6
C=C(C)/C=C/C=C/C(F)(F)F  0.0